Isomers of C7H11NO3, computed (gas phase, 298.15 K, ±2 kJ/mol)

isomer: enthalpy above the lowest of these (kJ/mol)
CC(=O)O[C@H]1CCNC(=O)C1: 0
C=CCN(C=O)CCC(=O)O: 84
NC[C@H](C=O)/C=C/CC(=O)O: 128
NC(=O)CC(=O)[C@H](O)C1CC1: 128
CC(C)(C)CC(=C=O)[N+](=O)[O-]: 416